Enthalpies of homolysis, computed (isolated molecules, 298.15 K, from a machine-learned potential, ±0.02 eV)

O=C(CC1CC1)N=Cc1ccncc1

bond,radicals formed,enthalpy of homolysis (eV)
C-C,O=[C]N=Cc1ccncc1 + [CH2]C1CC1,2.704
C-C,[CH2]C(=O)N=Cc1ccncc1 + [CH]1CC1,4.039
C-N,O=[C]CC1CC1 + [N]=Cc1ccncc1,3.397
C-C,[CH]=NC(=O)CC1CC1 + [c]1ccncc1,4.594
C-H,O=C([CH]C1CC1)N=Cc1ccncc1 + hydrogen atom ([H]),3.815
C-H,O=C(C[C]1CC1)N=Cc1ccncc1 + hydrogen atom ([H]),4.635
C-H,O=C(CC1[CH]C1)N=Cc1ccncc1 + hydrogen atom ([H]),4.722
C-H,O=C(CC1CC1)N=[C]c1ccncc1 + hydrogen atom ([H]),4.319
C-H,O=C(CC1CC1)N=Cc1[c]cncc1 + hydrogen atom ([H]),4.934
C-H,O=C(CC1CC1)N=Cc1c[c]ncc1 + hydrogen atom ([H]),4.667

CC(=O)ON1CCC(CO)CC1

bond,radicals formed,enthalpy of homolysis (eV)
C-C,methyl radical ([CH3]) + O=[C]ON1CCC(CO)CC1,3.971
C-O,acetyl radical (C[C]=O) + [O]N1CCC(CO)CC1,2.883
N-O,CC([O])=O + OCC1CC[N]CC1,2.401
C-C,CC(=O)ON1CC[CH]CC1 + [CH2]O,3.747
C-O,[CH2]C1CCN(OC(C)=O)CC1 + hydroxyl radical ([OH]),4.099
C-H,[CH2]C(=O)ON1CCC(CO)CC1 + hydrogen atom ([H]),4.271
C-H,CC(=O)ON1[CH]CC(CO)CC1 + hydrogen atom ([H]),4.165
C-H,CC(=O)ON1C[CH]C(CO)CC1 + hydrogen atom ([H]),4.362
C-H,CC(=O)ON1CC[C](CO)CC1 + hydrogen atom ([H]),4.284
C-H,CC(=O)ON1CCC([CH]O)CC1 + hydrogen atom ([H]),4.134
O-H,CC(=O)ON1CCC(C[O])CC1 + hydrogen atom ([H]),4.549

c1cc2snnc2cn1

bond,radicals formed,enthalpy of homolysis (eV)
C-H,[c]1cc2snnc2cn1 + hydrogen atom ([H]),4.717
C-H,[c]1cncc2nnsc12 + hydrogen atom ([H]),4.943
C-H,[c]1nccc2snnc12 + hydrogen atom ([H]),4.671

COC(O)(CF)OC(F)(F)F

bond,radicals formed,enthalpy of homolysis (eV)
C-O,methyl radical ([CH3]) + [O]C(O)(CF)OC(F)(F)F,3.926
C-O,methoxy radical (C[O]) + O[C](CF)OC(F)(F)F,4.031
C-O,CO[C](CF)OC(F)(F)F + hydroxyl radical ([OH]),4.425
C-C,CO[C](O)OC(F)(F)F + [CH2]F,3.899
C-F,[CH2]C(O)(OC)OC(F)(F)F + fluorine atom ([F]),4.883
C-O,CO[C](O)CF + [O]C(F)(F)F,4.344
C-O,COC([O])(O)CF + F[C](F)F,4.520
C-F,COC(O)(CF)O[C](F)F + fluorine atom ([F]),5.467
C-H,[CH2]OC(O)(CF)OC(F)(F)F + hydrogen atom ([H]),4.330
O-H,COC([O])(CF)OC(F)(F)F + hydrogen atom ([H]),4.926
C-H,COC(O)([CH]F)OC(F)(F)F + hydrogen atom ([H]),4.430